## Conformers of CC(=O)NC(C)=C=O (computed, gas phase, atoms numbered as in the SMILES, hydrogens last, ±0.004 eV)

conformer: shape | energy above the lowest (eV)
1: C1-C2-N4-C5 -180°; C2-N4-C5-C6 180° | 0.000
2: C1-C2-N4-C5 -171°; C2-N4-C5-C6 68° | 0.070
3: C1-C2-N4-C5 0°; C2-N4-C5-C6 179° | 0.297